## Bonds broken and formed, computed (isolated molecules, 298.15 K, bond dissociation enthalpies in kJ/mol, from a machine-learned potential, ±1.8 kJ/mol)

SC=CCBr + BrBr (bromine) -> Br (hydrogen bromide) + SC=C(Br)CBr; broken H-C in SC=CCBr 452.2, Br-Br in BrBr (bromine) 192.5; formed H-Br in Br (hydrogen bromide) 364.7, C-Br in SC=C(Br)CBr 328.4; ΔH 644.7 - 693.1 = -48.4 kJ/mol